## Conformers (computed, gas phase, atoms numbered as in the SMILES, hydrogens last, machine-learned potential, ±0.4 kJ/mol)

### O=C(Nc1cccs1)c1nc(OCc2ccccc2)co1

conformer: shape | ΔE (kJ/mol)
1: O1-C2-N3-C4 -1°; C2-N3-C4-C5 180°; O1-C2-C9-N10 -180°; N10-C11-O12-C13 -29°; C11-O12-C13-C14 -65° | 0.0
2: O1-C2-N3-C4 0°; C2-N3-C4-C5 179°; O1-C2-C9-N10 177°; N10-C11-O12-C13 -39°; C11-O12-C13-C14 -66° | 0.0
3: O1-C2-N3-C4 0°; C2-N3-C4-C5 0°; O1-C2-C9-N10 -175°; N10-C11-O12-C13 -5°; C11-O12-C13-C14 -69° | 3.4
4: O1-C2-N3-C4 0°; C2-N3-C4-C5 -180°; O1-C2-C9-N10 -180°; N10-C11-O12-C13 -2°; C11-O12-C13-C14 -177° | 3.8
5: O1-C2-N3-C4 0°; C2-N3-C4-C5 0°; O1-C2-C9-N10 -179°; N10-C11-O12-C13 -175°; C11-O12-C13-C14 -69° | 3.8

### O=C(Nc1cccs1)c1nc[nH]n1

1: O1-C2-N3-C4 0°; C2-N3-C4-C5 180°; O1-C2-C9-N10 180° | 0.0
2: O1-C2-N3-C4 0°; C2-N3-C4-C5 0°; O1-C2-C9-N10 -180°; hydrogen bond N3-H···N10 2.20 Å | 4.0
3: O1-C2-N3-C4 0°; C2-N3-C4-C5 0°; O1-C2-C9-N10 1° | 9.9

### O=C(Nc1ccn(/C=C/c2nn[nH]n2)c1)Nc1ncsn1

1: O1-C2-N3-C4 -1°; C2-N3-C4-C5 -180°; C6-N7-C8-C9 -179°; C8-C9-C10-N11 0°; O1-C2-N16-C17 178°; hydrogen bond N3-H···N21 1.95 Å | 0.0
2: O1-C2-N3-C4 0°; C2-N3-C4-C5 180°; C6-N7-C8-C9 180°; C8-C9-C10-N11 180°; O1-C2-N16-C17 -180°; hydrogen bond N3-H···N21 1.94 Å | 3.4
3: O1-C2-N3-C4 0°; C2-N3-C4-C5 180°; C6-N7-C8-C9 179°; C8-C9-C10-N11 -1°; O1-C2-N16-C17 -179°; hydrogen bond N3-H···N18 1.94 Å | 4.8
4: O1-C2-N3-C4 -1°; C2-N3-C4-C5 0°; C6-N7-C8-C9 -180°; C8-C9-C10-N11 0°; O1-C2-N16-C17 179°; hydrogen bond N3-H···N21 1.93 Å | 7.5
5: O1-C2-N3-C4 0°; C2-N3-C4-C5 180°; C6-N7-C8-C9 -1°; C8-C9-C10-N11 0°; O1-C2-N16-C17 180°; hydrogen bond N3-H···N18 1.95 Å | 7.8

### O=C(Nc1ccn[nH]1)[C@H]1CC[C@H]2CCCC[C@H]2CCO1

1: O1-C2-N3-C4 -1°; C2-N3-C4-C5 -179°; O1-C2-C9-C10 54°; C11 on C12 axial; C18 on C17 equatorial; hydrogen bond N8-H···O1 2.08 Å | 0.0
2: O1-C2-N3-C4 -2°; C2-N3-C4-C5 -178°; O1-C2-C9-C10 62°; hydrogen bond N3-H···O20 2.06 Å; hydrogen bond N8-H···O1 2.09 Å | 5.8
3: O1-C2-N3-C4 1°; C2-N3-C4-C5 179°; O1-C2-C9-C10 38°; hydrogen bond N8-H···O1 2.08 Å | 18.9
4: O1-C2-N3-C4 0°; C2-N3-C4-C5 -1°; O1-C2-C9-C10 55°; C11 on C12 equatorial; C18 on C17 axial; hydrogen bond N3-H···O20 2.01 Å | 19.4

### O=C(Nc1ccn[nH]1)[C@H]1CC[C@H]2CCCC[C@@H]2CCO1

1: O1-C2-N3-C4 0°; C2-N3-C4-C5 179°; O1-C2-C9-C10 51°; C11 on C12 equatorial; C18 on C17 equatorial; hydrogen bond N8-H···O1 2.07 Å | 0.0
2: O1-C2-N3-C4 0°; C2-N3-C4-C5 -179°; O1-C2-C9-C10 34°; C11 on C12 equatorial; C18 on C17 equatorial; hydrogen bond N8-H···O1 2.09 Å | 16.0
3: O1-C2-N3-C4 1°; C2-N3-C4-C5 179°; O1-C2-C9-C10 56°; C11 on C12 equatorial; C18 on C17 equatorial; hydrogen bond N8-H···O1 2.09 Å | 16.7
4: O1-C2-N3-C4 1°; C2-N3-C4-C5 180°; O1-C2-C9-C10 34°; hydrogen bond N8-H···O1 2.09 Å | 22.2

### O=C(Nc1ccn[nH]1)[C@H]1CC[C@@H]2CCCC[C@@H]2CCO1

1: O1-C2-N3-C4 0°; C2-N3-C4-C5 -180°; O1-C2-C9-C10 55°; C11 on C12 equatorial; C18 on C17 axial; hydrogen bond N8-H···O1 2.09 Å | 0.0
2: O1-C2-N3-C4 1°; C2-N3-C4-C5 179°; O1-C2-C9-C10 61°; hydrogen bond N3-H···O20 2.05 Å; hydrogen bond N8-H···O1 2.08 Å | 12.2
3: O1-C2-N3-C4 1°; C2-N3-C4-C5 -179°; O1-C2-C9-C10 54°; hydrogen bond N8-H···O1 2.08 Å | 28.3